**Conformers (calculated, isolated molecules, atoms numbered as in the SMILES, hydrogens last, machine-learned potential, ±0.004 eV)**

O=S(=O)(c1ccccc1)c1cccc(/N=C\c2nnns2)c1:

| conformer | shape | energy above the lowest (eV) |
| --- | --- | --- |
| 1 | O1-S2-C4-C5 33°; O1-S2-C10-C11 -10°; C13-C14-N15-C16 -107°; N15-C16-C17-N18 180° | 0.000 |
| 2 | O1-S2-C4-C5 -161°; O1-S2-C10-C11 -29°; C13-C14-N15-C16 96°; N15-C16-C17-N18 -177° | 0.078 |

O=S(=O)(c1ccccc1)c1cccnc1:

| conformer | shape | energy above the lowest (eV) |
| --- | --- | --- |
| 1 | O1-S2-C4-C5 22°; O1-S2-C10-C11 -25° | 0.000 |
| 2 | O1-S2-C4-C5 -21°; O1-S2-C10-C11 -150° | 0.000 |

O=S(=O)(c1ccccc1)c1cccnn1:

| conformer | shape | energy above the lowest (eV) |
| --- | --- | --- |
| 1 | O1-S2-C4-C5 -152°; O1-S2-C10-C11 121° | 0.000 |
| 2 | O1-S2-C4-C5 23°; O1-S2-C10-C11 -114° | 0.200 |

O=S(=O)(c1ccccc1)c1ccnc(CCCc2cncnn2)n1:

| conformer | shape | energy above the lowest (eV) |
| --- | --- | --- |
| 1 | O1-S2-C4-C5 -25°; O1-S2-C10-C11 -123°; N13-C14-C15-C16 -60°; C14-C15-C16-C17 -63°; C15-C16-C17-C18 78° | 0.000 |
| 2 | O1-S2-C4-C5 -25°; O1-S2-C10-C11 -65°; N13-C14-C15-C16 125°; C14-C15-C16-C17 -65°; C15-C16-C17-C18 77° | 0.010 |
| 3 | O1-S2-C4-C5 -20°; O1-S2-C10-C11 -123°; N13-C14-C15-C16 -62°; C14-C15-C16-C17 -65°; C15-C16-C17-C18 -65° | 0.024 |
| 4 | O1-S2-C4-C5 19°; O1-S2-C10-C11 18°; N13-C14-C15-C16 -178°; C14-C15-C16-C17 -74°; C15-C16-C17-C18 -178° | 0.043 |
| 5 | O1-S2-C4-C5 -31°; O1-S2-C10-C11 -57°; N13-C14-C15-C16 -136°; C14-C15-C16-C17 66°; C15-C16-C17-C18 -77° | 0.060 |

O=S(=O)(c1ccccc1)c1ccncc1F:

| conformer | shape | energy above the lowest (eV) |
| --- | --- | --- |
| 1 | O1-S2-C4-C5 -151°; O1-S2-C10-C11 3° | 0.000 |
| 2 | O1-S2-C4-C5 23°; O1-S2-C10-C11 -114° | 0.122 |

O=S(=O)(c1ccccc1)c1cnc2ccccc2c1:

| conformer | shape | energy above the lowest (eV) |
| --- | --- | --- |
| 1 | O1-S2-C4-C5 -21°; O1-S2-C10-C11 36° | 0.000 |
| 2 | O1-S2-C4-C5 -154°; O1-S2-C10-C11 165° | 0.000 |
| 3 | O1-S2-C4-C5 16°; O1-S2-C10-C11 -39° | 0.001 |